**Proton affinities, computed (isolated molecules, 298.15 K, machine-learned potential, ±1.9 kJ/mol)**

CCC(=N)OCC1CO1:

ion formed	atom	proton affinity (kJ/mol)
CCC(=[NH2+])OCC1CO1	N	972
CCC(=N)[OH+]CC1CO1	O	799

C#Cc1ccc(N)[nH]1:

ion formed	atom	proton affinity (kJ/mol)
C#Cc1ccc([NH3+])[nH]1	N	854

FCc1ncccc1F:

ion formed	atom	proton affinity (kJ/mol)
FCc1[nH+]cccc1F	N	913

O=C1CC(F)CCN1:

ion formed	atom	proton affinity (kJ/mol)
[OH+]=C1CC(F)CCN1	O	895

CN(C)CCCC#N:

ion formed	atom	proton affinity (kJ/mol)
C[NH+](C)CCCC#N	N	956

CC(=O)ON=CS(C)=O:

ion formed	atom	proton affinity (kJ/mol)
CC(=O)ON=CS(C)=[OH+]	O	871
CC(=O)O[NH+]=CS(C)=O	N	864
CC(=[OH+])ON=CS(C)=O	O	840

OCCc1ncon1:

ion formed	atom	proton affinity (kJ/mol)
OCCc1noc[nH+]1	N	872
OCCc1nco[nH+]1	N	854

Sc1cncnc1:

ion formed	atom	proton affinity (kJ/mol)
Sc1cnc[nH+]c1	N	887
[SH2+]c1cncnc1	S	735